Conformers of O=P(O)(O)Oc1ccc(-c2ccccc2)cc1, computed (isolated molecules, atoms numbered as in the SMILES, hydrogens last, machine-learned potential, ±0.1 kcal/mol):

conformer,shape,energy above the lowest (kcal/mol)
1,O1-P2-O3-H18 -15°; O1-P2-O4-H19 -17°; O1-P2-O5-C6 -62°; P2-O5-C6-C7 58°; C8-C9-C10-C11 142°,0.00
2,O1-P2-O3-H18 18°; O1-P2-O4-H19 20°; O1-P2-O5-C6 60°; P2-O5-C6-C7 128°; C8-C9-C10-C11 141°,0.03
3,O1-P2-O3-H18 -176°; O1-P2-O4-H19 -11°; O1-P2-O5-C6 -60°; P2-O5-C6-C7 57°; C8-C9-C10-C11 -141°,0.84
4,O1-P2-O3-H18 20°; O1-P2-O4-H19 -17°; O1-P2-O5-C6 177°; P2-O5-C6-C7 7°; C8-C9-C10-C11 -142°,2.09